**Computed proton affinities (isolated molecules, 298.15 K, ±3 kJ/mol)**

CC(=O)c1coc([N+](=O)[O-])n1

| ion formed | atom | proton affinity (kJ/mol) |
| --- | --- | --- |
| CC(=O)c1coc([N+](=O)[O-])[nH+]1 | N | 812 |
| CC(=[OH+])c1coc([N+](=O)[O-])n1 | O | 804 |

Cc1c(S(C)(=O)=O)cnc(N(C)Cc2nnon2)c1F

| ion formed | atom | proton affinity (kJ/mol) |
| --- | --- | --- |
| Cc1c(S(C)(=O)=O)c[nH+]c(N(C)Cc2nnon2)c1F | N | 909 |
| Cc1c(S(C)(=O)=O)cnc([NH+](C)Cc2nnon2)c1F | N | 875 |
| Cc1c(S(C)(=O)=[OH+])cnc(N(C)Cc2nnon2)c1F | O | 829 |
| Cc1c(S(C)(=O)=O)cnc(N(C)Cc2n[nH+]on2)c1F | N | 741 |